Vibrations, computed (gas phase, harmonic)

**N#C[C@H]1CCOCN1, C5H8N2O**

Frequencies (harmonic, cm-1): 116, 154, 263, 287, 388, 426, 476, 544, 549, 625, 797, 852, 891, 931, 977, 1020, 1081, 1105, 1124, 1164, 1202, 1224, 1289, 1313, 1336, 1370, 1387, 1395, 1422, 1480, 1503, 1504, 1516, 2299, 2984, 3010, 3038, 3055, 3110, 3123, 3147, 3517
Zero-point energy: 84.3 kcal/mol
Entropy at 298.15 K (vibrations below 60 cm^-1 counted as 60): 345.3 J/(mol K)
Rotational constants (GHz): 4.761, 1.457, 1.192

**N#C[C@H]1CCS[C@H]2CCC[C@H]12, C9H13NS**

Frequencies (harmonic, cm-1): 65, 88, 118, 144, 190, 290, 298, 322, 329, 402, 437, 512, 536, 560, 629, 697, 764, 811, 839, 888, 912, 918, 966, 985, 996, 1024, 1031, 1062, 1106, 1131, 1135, 1158, 1172, 1204, 1238, 1268, 1271, 1279, 1297, 1316, 1327, 1331, 1343, 1351, 1351, 1382, 1408, 1471, 1487, 1494, 1502, 1522, 2288, 3000, 3018, 3031, 3038, 3044, 3046, 3054, 3073, 3098, 3104, 3113, 3114, 3127
Zero-point energy: 129.4 kcal/mol
Entropy at 298.15 K (vibrations below 60 cm^-1 counted as 60): 418.2 J/(mol K)
Rotational constants (GHz): 1.207, 0.947, 0.561

**N#C[C@H]1CCS[C@H]2CCC[C@@H]12, C9H13NS**

Frequencies (harmonic, cm-1): 77, 90, 123, 149, 192, 271, 284, 309, 351, 418, 467, 540, 584, 639, 651, 711, 737, 793, 818, 856, 907, 926, 934, 966, 997, 1028, 1037, 1054, 1064, 1098, 1147, 1167, 1179, 1220, 1230, 1246, 1269, 1289, 1304, 1314, 1323, 1334, 1336, 1344, 1368, 1384, 1407, 1473, 1488, 1493, 1499, 1519, 2289, 3013, 3030, 3035, 3047, 3050, 3062, 3070, 3078, 3099, 3103, 3112, 3114, 3130
Zero-point energy: 129.6 kcal/mol
Entropy at 298.15 K (vibrations below 60 cm^-1 counted as 60): 414.1 J/(mol K)
Rotational constants (GHz): 1.414, 0.892, 0.623

**N#C[C@H]1CCS[C@@H]2CCC[C@H]12, C9H13NS**

Frequencies (harmonic, cm-1): 76, 85, 120, 167, 180, 276, 291, 331, 345, 420, 448, 548, 606, 646, 695, 705, 737, 790, 827, 863, 902, 910, 921, 952, 975, 1028, 1040, 1047, 1063, 1104, 1152, 1160, 1191, 1193, 1229, 1244, 1270, 1287, 1305, 1306, 1320, 1335, 1340, 1354, 1370, 1386, 1402, 1476, 1484, 1491, 1498, 1518, 2286, 3018, 3046, 3049, 3050, 3056, 3065, 3074, 3078, 3099, 3102, 3109, 3116, 3128
Zero-point energy: 129.6 kcal/mol
Entropy at 298.15 K (vibrations below 60 cm^-1 counted as 60): 413.2 J/(mol K)
Rotational constants (GHz): 1.441, 0.865, 0.721

**N#C[C@H]1CCc2cnc3cccnc3c2CC1, C14H13N3**

Frequencies (harmonic, cm-1): 51, 72, 101, 114, 161, 210, 220, 270, 289, 321, 358, 370, 433, 451, 464, 485, 526, 553, 567, 576, 616, 649, 676, 699, 744, 791, 806, 844, 852, 860, 889, 933, 949, 964, 973, 976, 1004, 1019, 1048, 1071, 1076, 1104, 1137, 1148, 1183, 1206, 1220, 1226, 1263, 1293, 1296, 1315, 1344, 1348, 1370, 1381, 1396, 1397, 1399, 1424, 1435, 1484, 1487, 1494, 1500, 1503, 1534, 1612, 1637, 1646, 2286, 3032, 3033, 3041, 3045, 3058, 3088, 3093, 3095, 3134, 3143, 3164, 3199, 3215
Zero-point energy: 153.6 kcal/mol
Entropy at 298.15 K (vibrations below 60 cm^-1 counted as 60): 471.2 J/(mol K)
Rotational constants (GHz): 1.118, 0.311, 0.261

**N#C[C@H]1CN(C#Cc2[nH]cnc2Cl)CC[C@H]1C(=O)O, C12H11ClN4O2**

Frequencies (harmonic, cm-1): 17, 21, 37, 43, 52, 82, 113, 140, 158, 194, 201, 244, 256, 259, 301, 367, 386, 402, 420, 457, 467, 476, 527, 538, 544, 546, 587, 626, 639, 670, 706, 707, 739, 787, 833, 835, 876, 935, 947, 970, 1006, 1028, 1051, 1079, 1110, 1138, 1141, 1170, 1178, 1200, 1242, 1249, 1262, 1277, 1293, 1310, 1328, 1340, 1360, 1384, 1390, 1406, 1419, 1432, 1452, 1490, 1497, 1498, 1509, 1612, 1825, 2294, 2299, 2976, 2984, 3023, 3068, 3092, 3122, 3124, 3125, 3269, 3666, 3770
Zero-point energy: 141.0 kcal/mol
Entropy at 298.15 K (vibrations below 60 cm^-1 counted as 60): 568.6 J/(mol K)
Rotational constants (GHz): 0.911, 0.123, 0.115